Computed conformers of CCc1cccc(/C=C\CC(C)(C)C)c1 (gas phase, atoms numbered as in the SMILES, hydrogens last, machine-learned potential, ±0.4 kJ/mol)

conformer: shape | relative energy (kJ/mol)
1: C1-C2-C3-C4 -94°; C6-C7-C8-C9 129°; C8-C9-C10-C11 -108°; C9-C10-C11-C12 -179° | 0.00
2: C1-C2-C3-C4 -90°; C6-C7-C8-C9 56°; C8-C9-C10-C11 105°; C9-C10-C11-C12 58° | 0.34
3: C1-C2-C3-C4 -86°; C6-C7-C8-C9 -131°; C8-C9-C10-C11 114°; C9-C10-C11-C12 -61° | 0.54
4: C1-C2-C3-C4 -87°; C6-C7-C8-C9 -41°; C8-C9-C10-C11 -133°; C9-C10-C11-C12 57° | 0.85
5: C1-C2-C3-C4 -84°; C6-C7-C8-C9 45°; C8-C9-C10-C11 -124°; C9-C10-C11-C12 -57° | 1.90